# Torsional profiles (computed, gas phase, the rest relaxed at each angle, atoms numbered as in the SMILES, hydrogens last, machine-learned potential, ±0.004 eV)

## COCCCl

O2-C3-C4-Cl5 angle (degrees): relative energy (eV)
- -120: 0.144
- -60: 0.039
- 0: 0.337
- 60: 0.039
- 120: 0.144
- 180: 0.000

## C#CCCC=C=O

C2-C3-C4-C5 angle (degrees): relative energy (eV)
- -120: 0.168
- -60: 0.000
- 0: 0.218
- 60: 0.000
- 120: 0.168
- 180: 0.013

## FC(F)(F)c1ccc([C@@H]2CCCO2)cc1

F1-C2-C5-C6 angle (degrees): relative energy (eV)
- -120: 0.000
- -60: 0.002
- 0: 0.000
- 60: 0.002
- 120: 0.000
- 180: 0.002

## CC(C)(C)CC=O

C1-C2-C5-C6 angle (degrees): relative energy (eV)
- -120: 0.182
- -60: 0.000
- 0: 0.182
- 60: 0.000
- 120: 0.182
- 180: 0.000

## ClC/C=C/C1CC1

Cl1-C2-C3-C4 angle (degrees): relative energy (eV)
- -120: 0.000
- -60: 0.116
- 0: 0.045
- 60: 0.116
- 120: 0.000
- 180: 0.131